Enthalpies of homolysis of CC(=O)c1cccc2cc(Cl)[nH]c12, calculated (isolated molecules, 298.15 K, ±2 kJ/mol)

bond: radicals formed | enthalpy of homolysis (kJ/mol)
- C-C: [CH3] (methyl radical) + O=[C]c1cccc2cc(Cl)[nH]c12 | 364
- N-H: CC(=O)c1cccc2c1[N]C(Cl)=C2 + [H] (hydrogen atom) | 400
- C-H: [CH2]C(=O)c1cccc2cc(Cl)[nH]c12 + [H] (hydrogen atom) | 404
- C-Cl: CC(=O)c1cccc2c[c][nH]c12 + [Cl] (chlorine atom) | 424
- C-C: C[C]=O (acetyl radical) + Clc1cc2ccc[c]c2[nH]1 | 437
- C-H: CC(=O)c1[c]ccc2cc(Cl)[nH]c12 + [H] (hydrogen atom) | 471
- C-H: CC(=O)c1cc[c]c2cc(Cl)[nH]c12 + [H] (hydrogen atom) | 474
- C-H: CC(=O)c1c[c]cc2cc(Cl)[nH]c12 + [H] (hydrogen atom) | 474
- C-H: CC(=O)c1cccc2[c]c(Cl)[nH]c12 + [H] (hydrogen atom) | 508